Bond dissociation enthalpies, computed (isolated molecules, 298.15 K, from a machine-learned potential, ±0.6 kcal/mol):

**O=C(O)CC=CC=Cc1ccc([N+](=O)[O-])cc1**

bond	radicals formed	bond dissociation enthalpy (kcal/mol)
C-C	[CH]=CC=CCC(=O)O + O=[N+]([O-])c1cc[c]cc1	119.1
C-C	[CH]=CCC(=O)O + [CH]=Cc1ccc([N+](=O)[O-])cc1	117.9
C-H	O=C(O)CC=CC=Cc1c[c]c([N+](=O)[O-])cc1 + [H]	115.4
C-H	O=C(O)CC=CC=Cc1[c]cc([N+](=O)[O-])cc1 + [H]	112.7
C-H	O=C(O)C[C]=CC=Cc1ccc([N+](=O)[O-])cc1 + [H]	111.0
O-H	[O]C(=O)CC=CC=Cc1ccc([N+](=O)[O-])cc1 + [H]	110.1
C-O	O=[C]CC=CC=Cc1ccc([N+](=O)[O-])cc1 + [OH]	109.3
C-H	O=C(O)CC=CC=[C]c1ccc([N+](=O)[O-])cc1 + [H]	104.5
C-H	O=C(O)CC=C[C]=Cc1ccc([N+](=O)[O-])cc1 + [H]	101.4
C-C	[CH2]C(=O)O + [CH]=CC=Cc1ccc([N+](=O)[O-])cc1	97.9
C-H	O=C(O)CC=[C]C=Cc1ccc([N+](=O)[O-])cc1 + [H]	97.6
C-H	O=C(O)[CH]C=CC=Cc1ccc([N+](=O)[O-])cc1 + [H]	74.4
C-N	O=C(O)CC=CC=Cc1cc[c]cc1 + O=[N+][O-]	74.2
C-C	O=[C]O + [CH2]C=CC=Cc1ccc([N+](=O)[O-])cc1	69.5

**O=CC=CC=CC1CO1**

bond	radicals formed	bond dissociation enthalpy (kcal/mol)
C-C	[CH]=CC=O + [CH]=CC1CO1	119.8
C-H	O=C[C]=CC=CC1CO1 + [H]	113.5
C-H	O=CC=CC=[C]C1CO1 + [H]	110.8
C-C	[CH]=CC=CC=O + [CH]1CO1	109.2
C-H	O=CC=CC=CC1[CH]O1 + [H]	103.8
C-H	O=CC=[C]C=CC1CO1 + [H]	102.4
C-H	O=CC=C[C]=CC1CO1 + [H]	100.3
C-C	[CH]=O + [CH]=CC=CC1CO1	99.5
C-H	O=[C]C=CC=CC1CO1 + [H]	92.2
C-H	O=CC=CC=C[C]1CO1 + [H]	85.6

**O=CC=CC=CCCO**

bond	radicals formed	bond dissociation enthalpy (kcal/mol)
C-C	[CH]=CC=O + [CH]=CCCO	118.8
C-H	O=C[C]=CC=CCCO + [H]	113.5
C-H	O=CC=CC=[C]CCO + [H]	109.5
O-H	[O]CCC=CC=CC=O + [H]	105.7
C-H	O=CC=[C]C=CCCO + [H]	103.8
C-C	[CH]=CC=CC=O + [CH2]CO	103.3
C-H	O=CC=C[C]=CCCO + [H]	99.8
C-C	[CH]=O + [CH]=CC=CCCO	98.8
C-H	O=CC=CC=CC[CH]O + [H]	96.0
C-O	[CH2]CC=CC=CC=O + [OH]	95.0
C-H	O=[C]C=CC=CCCO + [H]	90.8
C-H	O=CC=CC=C[CH]CO + [H]	80.3
C-C	[CH2]C=CC=CC=O + [CH2]O	66.0

**O=CC=CC=COc1ccccc1**

bond	radicals formed	bond dissociation enthalpy (kcal/mol)
C-C	[CH]=CC=O + [CH]=COc1ccccc1	122.2
C-H	O=CC=CC=COc1cc[c]cc1 + [H]	113.7
C-H	O=C[C]=CC=COc1ccccc1 + [H]	113.3
C-H	O=CC=CC=COc1[c]cccc1 + [H]	113.1
C-H	O=CC=CC=COc1c[c]ccc1 + [H]	112.8
C-H	O=CC=CC=[C]Oc1ccccc1 + [H]	109.4
C-H	O=CC=C[C]=COc1ccccc1 + [H]	105.0
C-H	O=CC=[C]C=COc1ccccc1 + [H]	102.8
C-C	[CH]=O + [CH]=CC=COc1ccccc1	100.3
C-H	O=[C]C=CC=COc1ccccc1 + [H]	90.2
C-O	[CH]=CC=CC=O + [O]c1ccccc1	81.5
C-O	[O]C=CC=CC=O + [c]1ccccc1	71.1

**O=CC=CC=Cc1ccncc1**

bond	radicals formed	bond dissociation enthalpy (kcal/mol)
C-C	[CH]=CC=O + [CH]=Cc1ccncc1	119.1
C-C	[CH]=CC=CC=O + [c]1ccncc1	117.6
C-H	O=CC=CC=Cc1[c]cncc1 + [H]	112.7
C-H	O=C[C]=CC=Cc1ccncc1 + [H]	112.1
C-H	O=CC=CC=Cc1c[c]ncc1 + [H]	107.5
C-H	O=CC=CC=[C]c1ccncc1 + [H]	106.2
C-H	O=CC=C[C]=Cc1ccncc1 + [H]	101.1
C-C	[CH]=O + [CH]=CC=Cc1ccncc1	98.7
C-H	O=CC=[C]C=Cc1ccncc1 + [H]	98.7
C-H	O=[C]C=CC=Cc1ccncc1 + [H]	90.4

**O=[N+]([O-])C=CC=CCl**

bond	radicals formed	bond dissociation enthalpy (kcal/mol)
C-C	[CH]=C[N+](=O)[O-] + [CH]=CCl	119.9
C-H	O=[N+]([O-])[C]=CC=CCl + [H]	117.1
C-H	O=[N+]([O-])C=CC=[C]Cl + [H]	109.6
C-H	O=[N+]([O-])C=[C]C=CCl + [H]	103.5
C-H	O=[N+]([O-])C=C[C]=CCl + [H]	103.1
C-Cl	[CH]=CC=C[N+](=O)[O-] + [Cl]	95.6
C-N	O=[N+][O-] + [CH]=CC=CCl	72.2

**O=[N+]([O-])C=CC=COc1ccccc1**

bond	radicals formed	bond dissociation enthalpy (kcal/mol)
C-C	[CH]=C[N+](=O)[O-] + [CH]=COc1ccccc1	123.8
C-H	O=[N+]([O-])[C]=CC=COc1ccccc1 + [H]	117.3
C-H	O=[N+]([O-])C=CC=COc1cc[c]cc1 + [H]	113.8
C-H	O=[N+]([O-])C=CC=COc1[c]cccc1 + [H]	113.1
C-H	O=[N+]([O-])C=CC=COc1c[c]ccc1 + [H]	113.0
C-H	O=[N+]([O-])C=CC=[C]Oc1ccccc1 + [H]	109.6
C-H	O=[N+]([O-])C=C[C]=COc1ccccc1 + [H]	105.5
C-H	O=[N+]([O-])C=[C]C=COc1ccccc1 + [H]	104.1
C-O	[CH]=CC=C[N+](=O)[O-] + [O]c1ccccc1	82.1
C-N	O=[N+][O-] + [CH]=CC=COc1ccccc1	74.3
C-O	[O]C=CC=C[N+](=O)[O-] + [c]1ccccc1	72.8

**O=[N+]([O-])C=CC=Cc1ccncc1**

bond	radicals formed	bond dissociation enthalpy (kcal/mol)
C-C	[CH]=C[N+](=O)[O-] + [CH]=Cc1ccncc1	120.3
C-C	[CH]=CC=C[N+](=O)[O-] + [c]1ccncc1	117.7
C-H	O=[N+]([O-])[C]=CC=Cc1ccncc1 + [H]	117.2
C-H	O=[N+]([O-])C=CC=Cc1[c]cncc1 + [H]	112.6
C-H	O=[N+]([O-])C=CC=Cc1c[c]ncc1 + [H]	107.8
C-H	O=[N+]([O-])C=CC=[C]c1ccncc1 + [H]	106.7
C-H	O=[N+]([O-])C=C[C]=Cc1ccncc1 + [H]	101.0
C-H	O=[N+]([O-])C=[C]C=Cc1ccncc1 + [H]	100.9
C-N	O=[N+][O-] + [CH]=CC=Cc1ccncc1	72.2